Enthalpies of homolysis, computed (gas phase, 298.15 K, ±2 kJ/mol):

CC(=O)CN=CCCN

| bond | radicals formed | enthalpy of homolysis (kJ/mol) |
| --- | --- | --- |
| C-N | [CH2]C(C)=O + [N]=CCCN | 289 |
| C-C | C[C]=O + [CH2]N=CCCN | 300 |
| C-C | [CH2]C=NCC(C)=O + [CH2]N | 303 |
| C-H | CC(=O)[CH]N=CCCN + [H] | 346 |
| C-C | [CH3] + NCCC=NC[C]=O | 359 |
| C-N | [CH2]CC=NCC(C)=O + [NH2] | 366 |
| C-H | CC(=O)CN=C[CH]CN + [H] | 374 |
| C-H | CC(=O)CN=CC[CH]N + [H] | 385 |
| C-C | [CH]=NCC(C)=O + [CH2]CN | 388 |
| C-H | [CH2]C(=O)CN=CCCN + [H] | 401 |
| C-H | CC(=O)CN=[C]CCN + [H] | 407 |
| N-H | CC(=O)CN=CCC[NH] + [H] | 423 |

COc1cncc(Cl)c1

| bond | radicals formed | enthalpy of homolysis (kJ/mol) |
| --- | --- | --- |
| C-O | [CH3] + [O]c1cncc(Cl)c1 | 279 |
| C-Cl | COc1c[c]cnc1 + [Cl] | 402 |
| C-H | [CH2]Oc1cncc(Cl)c1 + [H] | 411 |
| C-O | C[O] + Clc1c[c]cnc1 | 425 |
| C-H | COc1[c]ncc(Cl)c1 + [H] | 446 |
| C-H | COc1cn[c]c(Cl)c1 + [H] | 458 |
| C-H | COc1[c]c(Cl)cnc1 + [H] | 477 |

O=C(O)CNC(=O)c1cccc(C2CC2)c1

| bond | radicals formed | enthalpy of homolysis (kJ/mol) |
| --- | --- | --- |
| C-H | O=C(O)[CH]NC(=O)c1cccc(C2CC2)c1 + [H] | 349 |
| C-C | O=[C]O + [CH2]NC(=O)c1cccc(C2CC2)c1 | 359 |
| C-N | [CH2]C(=O)O + [NH]C(=O)c1cccc(C2CC2)c1 | 380 |
| C-N | [NH]CC(=O)O + O=[C]c1cccc(C2CC2)c1 | 404 |
| C-H | O=C(O)CNC(=O)c1cccc([C]2CC2)c1 + [H] | 410 |
| C-C | O=[C]NCC(=O)O + [c]1cccc(C2CC2)c1 | 428 |
| C-H | O=C(O)CNC(=O)c1cccc(C2[CH]C2)c1 + [H] | 452 |
| N-H | O=C(O)C[N]C(=O)c1cccc(C2CC2)c1 + [H] | 458 |
| C-O | O=[C]CNC(=O)c1cccc(C2CC2)c1 + [OH] | 463 |
| O-H | [O]C(=O)CNC(=O)c1cccc(C2CC2)c1 + [H] | 466 |
| C-H | O=C(O)CNC(=O)c1[c]c(C2CC2)ccc1 + [H] | 466 |
| C-H | O=C(O)CNC(=O)c1[c]ccc(C2CC2)c1 + [H] | 467 |
| C-H | O=C(O)CNC(=O)c1cc[c]c(C2CC2)c1 + [H] | 470 |
| C-H | O=C(O)CNC(=O)c1c[c]cc(C2CC2)c1 + [H] | 472 |
| C-C | O=C(O)CNC(=O)c1c[c]ccc1 + [CH]1CC1 | 473 |

NCOC(=O)CC(=O)O

| bond | radicals formed | enthalpy of homolysis (kJ/mol) |
| --- | --- | --- |
| C-C | NCO[C]=O + [CH2]C(=O)O | 362 |
| C-C | [CH2]C(=O)OCN + O=[C]O | 365 |
| C-O | [CH2]N + [O]C(=O)CC(=O)O | 376 |
| C-N | [NH2] + [CH2]OC(=O)CC(=O)O | 385 |
| C-H | NCOC(=O)[CH]C(=O)O + [H] | 389 |
| C-H | N[CH]OC(=O)CC(=O)O + [H] | 411 |
| C-O | NC[O] + O=[C]CC(=O)O | 421 |
| N-H | [NH]COC(=O)CC(=O)O + [H] | 438 |
| C-O | NCOC(=O)C[C]=O + [OH] | 460 |
| O-H | NCOC(=O)CC([O])=O + [H] | 465 |

C1CC2CSCCC2N1

| bond | radicals formed | enthalpy of homolysis (kJ/mol) |
| --- | --- | --- |
| C-H | C1CC2CSCC[C]2N1 + [H] | 373 |
| C-H | [CH]1CC2CSCCC2N1 + [H] | 383 |
| N-H | C1CC2CSCCC2[N]1 + [H] | 384 |
| C-H | [CH]1CC2NCCC2CS1 + [H] | 387 |
| C-H | [CH]1SCCC2NCCC12 + [H] | 392 |
| C-H | C1C[C]2CSCCC2N1 + [H] | 396 |
| C-H | [CH]1CNC2CCSCC12 + [H] | 410 |
| C-H | [CH]1CSCC2CCNC12 + [H] | 414 |

O=[N+]([O-])c1ccc(Br)o1

| bond | radicals formed | enthalpy of homolysis (kJ/mol) |
| --- | --- | --- |
| C-N | O=[N+][O-] + Brc1cc[c]o1 | 314 |
| C-Br | O=[N+]([O-])c1cc[c]o1 + [Br] | 359 |
| C-H | O=[N+]([O-])c1c[c]c(Br)o1 + [H] | 509 |
| C-H | O=[N+]([O-])c1[c]cc(Br)o1 + [H] | 511 |